## Isomers, computed (gas phase, 298.15 K)

### C14H16FNS (±0.3 kcal/mol)

isomer: enthalpy above the lowest of these (kcal/mol)
- C/C=C(/C#N)c1ccc(SC)c(C(C)C)c1F: 0.0
- C/C=C(\C#N)c1ccc(SC)c(C(C)C)c1F: 0.8

### C20H21N3 (±1 kcal/mol)

- c1ccc2c(c1)CCCC[C@@H]2CNc1ccc2nccnc2c1: 0.0
- C(#C[C@@]12CCN[C@@H]1CC[C@H]1CC[C@H]12)c1ncnc2ccccc12: 53.6
- C#Cc1nc2ccccc2nc1[C@@H](C)C(=C)[C@@H]1CCC[C@@H]2N[C@@H]21: 72.4

### C11H11NO3S (±0.7 kcal/mol)

- CSCOC(=O)OCc1ccc(C#N)cc1: 0.0
- C#Cc1cccc(C(=O)NCS(C)(=O)=O)c1: 31.3
- CC(=O)CC(=S)Cc1ccc([N+](=O)[O-])cc1: 67.9

### C9H12BBrO2 (±0.6 kcal/mol)

- Cc1ccc([C@@H](Br)CB(O)O)cc1: 0.0
- OB(O)[C@@H](Br)CCc1ccccc1: 1.5